## Calculated proton affinities (isolated molecules, 298.15 K, ±0.5 kcal/mol)

### COC(=O)c1cncc(C(C)C)c1

ion formed: atom | proton affinity (kcal/mol)
COC(=O)c1c[nH+]cc(C(C)C)c1: N | 225.2
COC(=[OH+])c1cncc(C(C)C)c1: O | 199.8
C[OH+]C(=O)c1cncc(C(C)C)c1: O | 178.2

### COC(=O)c1cncc(C=O)c1

COC(=O)c1c[nH+]cc(C=O)c1: N | 215.2
COC(=[OH+])c1cncc(C=O)c1: O | 193.3
COC(=O)c1cncc(C=[OH+])c1: O | 192.1
C[OH+]C(=O)c1cncc(C=O)c1: O | 172.9

### COC(=O)c1cncc(CO)c1

COC(=O)c1c[nH+]cc(CO)c1: N | 225.5
COC(=[OH+])c1cncc(CO)c1: O | 201.1
COC(=O)c1cncc(C[OH2+])c1: O | 185.2
C[OH+]C(=O)c1cncc(CO)c1: O | 179.2